## Electron affinities of radicals, computed (isolated molecules, 298.15 K, machine-learned potential, ±0.02 eV)

| radical | anion | electron affinity (eV) |
| --- | --- | --- |
| CC(C)[C]1CC(F)CCC1=O | CC(C)[C-]1CC(F)CCC1=O | 1.860 |
| CC(C)C1CC(F)C[CH]C1=O | CC(C)C1CC(F)C[CH-]C1=O | 1.868 |